Reaction enthalpies from bond strengths, computed (gas phase, 298.15 K, bond dissociation enthalpies in kJ/mol, ±3 kJ/mol)

CCCOC(=O)c1cccc(C(C)=O)c1 + N → CCN + COC(=O)c1cccc(C(C)=O)c1
Broken: C-C in CCCOC(=O)c1cccc(C(C)=O)c1 374.0, N-H in N 448.6
Formed: C-N in CCN 356.1, C-H in COC(=O)c1cccc(C(C)=O)c1 415.7
ΔH = 822.6 - 771.8 = 50.8 kJ/mol

CSc1cccc(C=CCNC(C)=O)c1 + N → CSN + CC(=O)NCC=Cc1ccccc1
Broken: S-C in CSc1cccc(C=CCNC(C)=O)c1 364.2, N-H in N 448.6
Formed: S-N in CSN 280.9, C-H in CC(=O)NCC=Cc1ccccc1 471.1
ΔH = 812.8 - 752.0 = 60.8 kJ/mol